Computed vibrations (gas phase, harmonic):

C=C(/C=C\N)C1CCC1, C8H13N:

Harmonic vibrations (cm^-1): 54, 63, 151, 164, 230, 298, 330, 360, 444, 484, 556, 626, 674, 692, 744, 773, 795, 797, 912, 913, 926, 937, 960, 964, 979, 1052, 1066, 1084, 1134, 1188, 1198, 1235, 1249, 1259, 1261, 1275, 1285, 1325, 1385, 1446, 1472, 1483, 1491, 1518, 1644, 1663, 1706, 3024, 3058, 3062, 3067, 3116, 3121, 3134, 3151, 3169, 3191, 3238, 3537, 3661
Zero-point energy: 513.1 kJ/mol
Entropy at 298.15 K (vibrations below 60 cm^-1 counted as 60): 396.4 J/(mol K)
Rotational constants (GHz): 3.650, 0.888, 0.798

C=C(/C=C\N)CF, C5H8FN:

Harmonic vibrations (cm^-1): 86, 162, 207, 242, 328, 402, 418, 480, 633, 657, 688, 703, 792, 866, 907, 964, 976, 1014, 1039, 1087, 1200, 1270, 1342, 1356, 1400, 1436, 1482, 1519, 1649, 1676, 1711, 3072, 3137, 3150, 3172, 3191, 3241, 3569, 3686
Zero-point energy: 328.4 kJ/mol
Entropy at 298.15 K (vibrations below 60 cm^-1 counted as 60): 351.2 J/(mol K)
Rotational constants (GHz): 3.515, 2.358, 1.504

C=C(/C=C/N)S(C)(=O)=O, C5H9NO2S:

Harmonic vibrations (cm^-1): 66, 126, 146, 170, 198, 238, 268, 314, 355, 377, 402, 452, 508, 553, 584, 590, 662, 707, 794, 840, 932, 964, 976, 980, 999, 1095, 1169, 1237, 1291, 1341, 1348, 1351, 1378, 1438, 1457, 1466, 1631, 1660, 1712, 3062, 3138, 3155, 3168, 3179, 3211, 3263, 3580, 3693
Zero-point energy: 372.2 kJ/mol
Entropy at 298.15 K (vibrations below 60 cm^-1 counted as 60): 408.7 J/(mol K)
Rotational constants (GHz): 2.345, 1.005, 0.838

C=C(/C=C\N)S(C)(=O)=O, C5H9NO2S:

Harmonic vibrations (cm^-1): 77, 106, 181, 205, 230, 258, 323, 336, 358, 418, 461, 486, 510, 596, 634, 678, 695, 723, 783, 798, 922, 940, 973, 983, 989, 1094, 1156, 1198, 1294, 1349, 1357, 1373, 1401, 1460, 1464, 1472, 1625, 1660, 1713, 3057, 3157, 3164, 3170, 3176, 3189, 3264, 3512, 3687
Zero-point energy: 374.8 kJ/mol
Entropy at 298.15 K (vibrations below 60 cm^-1 counted as 60): 397.7 J/(mol K)
Rotational constants (GHz): 2.074, 1.307, 0.987